Conformers, calculated (gas phase, atoms numbered as in the SMILES, hydrogens last, ±0.4 kJ/mol)

CC/C(=N\OC(=O)OC)c1cccc(P(C)C)n1:

conformer: shape | relative energy (kJ/mol)
- 1: C1-C2-C3-N4 -89°; C3-N4-O5-C6 -175°; N4-O5-C6-O7 3°; O5-C6-O8-C9 -179°; C2-C3-C10-C11 177° | 0.00
- 2: C1-C2-C3-N4 87°; C3-N4-O5-C6 175°; N4-O5-C6-O7 -3°; O5-C6-O8-C9 179°; C2-C3-C10-C11 -173° | 1.44
- 3: C1-C2-C3-N4 -89°; C3-N4-O5-C6 -176°; N4-O5-C6-O7 3°; O5-C6-O8-C9 -179°; C2-C3-C10-C11 180° | 1.48
- 4: C1-C2-C3-N4 -88°; C3-N4-O5-C6 -178°; N4-O5-C6-O7 1°; O5-C6-O8-C9 -180°; C2-C3-C10-C11 179° | 2.69
- 5: C1-C2-C3-N4 -87°; C3-N4-O5-C6 -179°; N4-O5-C6-O7 -179°; O5-C6-O8-C9 -180°; C2-C3-C10-C11 176° | 8.92

CCOc1ccccc1Cn1cnnn1:

- 1: C1-C2-O3-C4 -180°; C2-O3-C4-C5 -1°; C8-C9-C10-N11 -101°; C9-C10-N11-C12 -91° | 0.00
- 2: C1-C2-O3-C4 174°; C2-O3-C4-C5 8°; C8-C9-C10-N11 -117°; C9-C10-N11-C12 36° | 0.07
- 3: C1-C2-O3-C4 74°; C2-O3-C4-C5 11°; C8-C9-C10-N11 -106°; C9-C10-N11-C12 -97° | 4.16
- 4: C1-C2-O3-C4 -72°; C2-O3-C4-C5 -16°; C8-C9-C10-N11 112°; C9-C10-N11-C12 -32° | 4.30
- 5: C1-C2-O3-C4 -76°; C2-O3-C4-C5 -9°; C8-C9-C10-N11 -95°; C9-C10-N11-C12 -73° | 5.62

C[S@](=O)[C@@H](CN)CCl:

- 1: C1-S2-C4-C5 130°; S2-C4-C5-N6 61°; C4-C5-N6-H15 160°; S2-C4-C7-Cl8 65° | 0.00
- 2: C1-S2-C4-C5 99°; S2-C4-C5-N6 -63°; C4-C5-N6-H15 -161°; S2-C4-C7-Cl8 70°; hydrogen bond N6-H···O3 2.24 Å | 1.09
- 3: C1-S2-C4-C5 72°; S2-C4-C5-N6 74°; C4-C5-N6-H15 69°; S2-C4-C7-Cl8 178°; hydrogen bond N6-H···O3 2.24 Å | 3.21
- 4: C1-S2-C4-C5 151°; S2-C4-C5-N6 -81°; C4-C5-N6-H15 -173°; S2-C4-C7-Cl8 168°; hydrogen bond N6-H···O3 2.16 Å | 3.92
- 5: C1-S2-C4-C5 135°; S2-C4-C5-N6 -76°; C4-C5-N6-H15 60°; S2-C4-C7-Cl8 65°; hydrogen bond N6-H···O3 2.15 Å | 6.52

C[S@](=O)CC[C@H](Br)CO:

- 1: C1-S2-C4-C5 171°; S2-C4-C5-C6 -115°; C4-C5-C6-Br7 -168°; C5-C6-C8-O9 -67°; C6-C8-O9-H20 90°; hydrogen bond O9-H···O3 1.78 Å | 0.00
- 2: C1-S2-C4-C5 50°; S2-C4-C5-C6 53°; C4-C5-C6-Br7 -175°; C5-C6-C8-O9 -61°; C6-C8-O9-H20 -45°; hydrogen bond O9-H···O3 1.90 Å | 2.35
- 3: C1-S2-C4-C5 171°; S2-C4-C5-C6 -79°; C4-C5-C6-Br7 -67°; C5-C6-C8-O9 56°; C6-C8-O9-H20 63° | 6.18
- 4: C1-S2-C4-C5 176°; S2-C4-C5-C6 -114°; C4-C5-C6-Br7 -172°; C5-C6-C8-O9 53°; C6-C8-O9-H20 -90°; hydrogen bond O9-H···O3 1.87 Å | 7.73

C[S@](=O)CC[C@@H](Br)CO:

- 1: C1-S2-C4-C5 172°; S2-C4-C5-C6 -113°; C4-C5-C6-Br7 -62°; C5-C6-C8-O9 60°; C6-C8-O9-H20 -90°; hydrogen bond O9-H···O3 1.86 Å | 0.00
- 2: C1-S2-C4-C5 179°; S2-C4-C5-C6 -60°; C4-C5-C6-Br7 179°; C5-C6-C8-O9 62°; C6-C8-O9-H20 42°; hydrogen bond O9-H···O3 1.88 Å | 4.46
- 3: C1-S2-C4-C5 62°; S2-C4-C5-C6 69°; C4-C5-C6-Br7 113°; C5-C6-C8-O9 55°; C6-C8-O9-H20 45°; hydrogen bond O9-H···O3 1.87 Å | 9.11
- 4: C1-S2-C4-C5 -180°; S2-C4-C5-C6 -63°; C4-C5-C6-Br7 -175°; C5-C6-C8-O9 -50°; C6-C8-O9-H20 -65° | 11.19
- 5: C1-S2-C4-C5 171°; S2-C4-C5-C6 65°; C4-C5-C6-Br7 62°; C5-C6-C8-O9 177°; C6-C8-O9-H20 60° | 11.61

C(=C\[C@H]1C[C@H]1c1ccccc1)/c1ccncc1:

- 1: C1-C2-C3-C4 146°; C4-C5-C6-C7 -35°; C2-C1-C12-C13 -14° | 0.00
- 2: C1-C2-C3-C4 149°; C4-C5-C6-C7 -41°; C2-C1-C12-C13 -9° | 0.13
- 3: C1-C2-C3-C4 146°; C4-C5-C6-C7 -31°; C2-C1-C12-C13 171° | 0.15
- 4: C1-C2-C3-C4 17°; C4-C5-C6-C7 -14°; C2-C1-C12-C13 -157° | 6.92
- 5: C1-C2-C3-C4 16°; C4-C5-C6-C7 -20°; C2-C1-C12-C13 22° | 7.00